Computed bonds broken and formed (gas phase, 298.15 K, bond dissociation enthalpies in kJ/mol, machine-learned potential, ±2 kJ/mol)

COC(=O)c1cccc(CC#N)c1 + Br (hydrogen bromide) -> N#CCBr + COC(=O)c1ccccc1 (methoxycarbonylbenzene): ΔH 48.9 kJ/mol
  broken: C-C in COC(=O)c1cccc(CC#N)c1 399.4, Br-H in Br (hydrogen bromide) 364.7
  formed: C-Br in N#CCBr 242.7, C-H in COC(=O)c1ccccc1 (methoxycarbonylbenzene) 472.5